# Calculated bond dissociation enthalpies of C#Cc1cccnc1F (gas phase, 298.15 K, ±0.02 eV)

{"bond": "C-H", "radicals_formed": "C#Cc1cc[c]nc1F + [H] (hydrogen atom)", "bond_dissociation_enthalpy_ev": 4.732}
{"bond": "C-H", "radicals_formed": "C#Cc1[c]ccnc1F + [H] (hydrogen atom)", "bond_dissociation_enthalpy_ev": 4.955}
{"bond": "C-H", "radicals_formed": "C#Cc1c[c]cnc1F + [H] (hydrogen atom)", "bond_dissociation_enthalpy_ev": 4.977}
{"bond": "C-F", "radicals_formed": "C#Cc1[c]nccc1 + [F] (fluorine atom)", "bond_dissociation_enthalpy_ev": 5.460}
{"bond": "C-H", "radicals_formed": "[C]#Cc1cccnc1F + [H] (hydrogen atom)", "bond_dissociation_enthalpy_ev": 5.729}
{"bond": "C-C", "radicals_formed": "[C]#C + Fc1[c]cccn1", "bond_dissociation_enthalpy_ev": 6.079}